**Calculated bonds broken and formed (isolated molecules, 298.15 K, bond dissociation enthalpies in kJ/mol, machine-learned potential, ±1.9 kJ/mol)**

CC#CC=NC + CCl -> C + CN=CC#CCCl; broken H-C in CC#CC=NC 372, C-Cl in CCl 350; formed H-C in C 438, C-Cl in CN=CC#CCCl 281; ΔH 722 - 719 = 3 kJ/mol